# Geometry (calculated, isolated molecules, Å, at the energy minimum)

## Cl/C=C\[C@H]1C[C@H]1Cl, C5H6Cl2

Rotational constants (GHz): 4.365, 0.768, 0.710

13
Cl/C=C\[C@H]1C[C@H]1Cl C5H6Cl2
Cl 0.9246 -3.0428 -0.1889
C -0.5043 -2.1875 0.2747
C -0.6097 -0.8609 0.2559
C 0.4431 0.0773 -0.1497
C 0.0652 1.3170 -0.9420
C 0.5264 1.4505 0.4654
Cl -0.6197 1.9383 1.6985
H -1.3085 -2.8351 0.5825
H -1.5581 -0.4463 0.5731
H 1.3975 -0.3715 -0.3824
H -0.9891 1.4670 -1.1201
H 0.7251 1.6442 -1.7306
H 1.5076 1.8497 0.6636

## NC(=O)c1cocc1CO, C6H7NO3

Rotational constants (GHz): 1.617, 1.467, 0.804

17
NC(=O)c1cocc1CO C6H7NO3
N -0.8910 2.5537 0.2382
C -0.0030 1.5571 -0.0199
O 1.0937 1.7852 -0.5109
C -0.4255 0.1968 0.3574
C -1.3817 -0.1593 1.2579
O -1.4589 -1.5009 1.3666
C -0.5218 -2.0150 0.5160
C 0.1488 -1.0331 -0.1291
C 1.2531 -1.1858 -1.1280
O 2.4787 -0.6632 -0.6647
H -0.6465 3.4718 -0.0873
H -1.8608 2.3429 0.3761
H -2.0332 0.4041 1.9016
H -0.4559 -3.0869 0.4855
H 0.9599 -0.7103 -2.0687
H 1.4125 -2.2444 -1.3259
H 2.3316 0.2874 -0.5649

## CN(C)[C@H]1CC[C@H]1C#N, C7H12N2

Rotational constants (GHz): 2.219, 1.446, 1.062

21
CN(C)[C@H]1CC[C@H]1C#N C7H12N2
C 2.1096 0.0632 -0.6981
N 0.6685 0.0292 -0.8705
C 0.2971 -0.9210 -1.9036
C 0.0233 -0.2904 0.3713
C 0.1635 0.7046 1.5358
C -1.3074 0.4149 1.8992
C -1.5221 -0.1203 0.4554
C -2.0357 0.9065 -0.4421
N -2.4709 1.7214 -1.1385
H 2.5174 -0.9129 -0.3914
H 2.3757 0.8012 0.0561
H 2.5766 0.3502 -1.6381
H 0.7671 -0.6356 -2.8423
H -0.7816 -0.9083 -2.0501
H 0.6078 -1.9480 -1.6548
H 0.2629 -1.3113 0.7157
H 0.2769 1.7140 1.1426
H 0.9239 0.5090 2.2866
H -1.9297 1.2498 2.2052
H -1.4009 -0.3961 2.6174
H -2.1222 -1.0202 0.3441